# Proton affinities (calculated, isolated molecules, 298.15 K, from a machine-learned potential, ±2 kJ/mol)

## C#CCOC(=O)C(O)C#C

ion formed: atom; proton affinity (kJ/mol)
- C#CCOC(=[OH+])C(O)C#C: O; 828
- C#CC[OH+]C(=O)C(O)C#C: O; 754

## C#CCOC(=O)C(O)C#N

- C#CCOC(=[OH+])C(O)C#N: O; 779
- C#CCOC(=O)C(O)C#[NH+]: N; 773
- C#CC[OH+]C(=O)C(O)C#N: O; 703

## C#CCOC(=O)C(O)C(=O)OC

- C#CCOC(=O)C(O)C(=[OH+])OC: O; 846
- C#CCOC(=[OH+])C(O)C(=O)OC: O; 844
- C#CCOC(=O)C([OH2+])C(=O)OC: O; 823

## C#CCOC(=O)C(O)C(C)C

- C#CCOC(=[OH+])C(O)C(C)C: O; 849
- C#CCOC(=O)C([OH2+])C(C)C: O; 812
- C#CC[OH+]C(=O)C(O)C(C)C: O; 774

## C#CCOC(=O)C(O)C(F)(F)F

- C#CCOC(=[OH+])C(O)C(F)(F)F: O; 798
- C#CC[OH+]C(=O)C(O)C(F)(F)F: O; 723

## C#CCOC(=O)C(O)C=C

- C#CCOC(=[OH+])C(O)C=C: O; 840
- C#CCOC(=O)C([OH2+])C=C: O; 809
- C#CC[OH+]C(=O)C(O)C=C: O; 765